Relaxed molecules: calculated positions (Å); atoms in the order of the SMILES, hydrogens last

{"atoms": ["C", "C", "C", "C", "C", "F", "N", "C", "C", "O", "H", "H", "H", "H", "H", "H", "H", "H", "H", "H"],
 "positions": [[1.458, -2.217, 2.515], [1.377, -1.697, 1.153], [1.337, -1.28, 0.022], [1.249, -0.754, -1.34], [0.669, 0.65, -1.382], [1.62, 1.522, -0.854], [-0.536, 0.743, -0.652], [-1.513, 1.654, -0.98], [-2.644, 1.732, 0.013], [-1.471, 2.313, -1.997], [1.151, -3.26, 2.548], [0.811, -1.652, 3.183], [2.477, -2.148, 2.891], [0.615, -1.403, -1.946], [2.236, -0.728, -1.798], [0.478, 0.978, -2.401], [-0.559, 0.299, 0.251], [-2.268, 2.045, 0.986], [-3.375, 2.449, -0.342], [-3.114, 0.756, 0.129]]}

Bonds of each atom but hydrogen, with their lengths:
C1: C2 1.460, H11 1.088, H12 1.088, H13 1.088
C2: C1 1.460, C3 1.206
C3: C2 1.206, C4 1.463
C4: C3 1.463, C5 1.520, H14 1.091, H15 1.088
C5: C4 1.520, F6 1.394, N7 1.412, H16 1.087
F6: C5 1.394
N7: C5 1.412, C8 1.376, H17 1.007
C8: N7 1.376, C9 1.507, O10 1.213
C9: C8 1.507, H18 1.089, H19 1.084, H20 1.089
O10: C8 1.213

Double bond: C8=O10
Triple bond: C2#C3

SMILES: CC#CC[C@H](F)NC(C)=O

{"atoms": ["F", "C", "F", "F", "C", "C", "S", "C", "C", "C", "C", "Cl", "C", "C", "H", "H", "H", "H", "H", "H"],
 "positions": [[-0.618, -0.66, -3.427], [0.461, -0.859, -2.671], [0.151, -1.806, -1.779], [1.42, -1.358, -3.46], [0.941, 0.42, -2.021], [-0.088, 1.051, -1.104], [-0.983, 2.285, -1.685], [-0.228, 0.53, 0.269], [-1.294, 0.95, 1.077], [-1.434, 0.498, 2.376], [-0.495, -0.39, 2.891], [-0.659, -0.951, 4.515], [0.568, -0.832, 2.118], [0.694, -0.375, 0.813], [1.162, 1.111, -2.829], [1.868, 0.187, -1.501], [-2.017, 1.642, 0.666], [-2.26, 0.822, 2.99], [1.286, -1.525, 2.531], [1.524, -0.74, 0.23]]}

Bonds of each atom but hydrogen, with their lengths:
F1: C2 1.332
C2: F1 1.332, F3 1.337, F4 1.338, C5 1.513
F3: C2 1.337
F4: C2 1.338
C5: C2 1.513, C6 1.516, H15 1.086, H16 1.088
C6: C5 1.516, S7 1.631, C8 1.475
S7: C6 1.631
C8: C6 1.475, C9 1.402, C14 1.402
C9: C8 1.402, C10 1.382, H17 1.082
C10: C9 1.382, C11 1.391, H18 1.079
C11: C10 1.391, Cl12 1.726, C13 1.387
Cl12: C11 1.726
C13: C11 1.387, C14 1.388, H19 1.080
C14: C8 1.402, C13 1.388, H20 1.078

Double bond: C6=S7
Aromatic bonds: C8:C9, C8:C14, C9:C10, C10:C11, C11:C13, C13:C14

SMILES: FC(F)(F)CC(=S)c1ccc(Cl)cc1

{"atoms": ["C", "C", "O", "C", "C", "C", "C", "Si", "C", "C", "C", "H", "H", "H", "H", "H", "H", "H", "H", "H", "H", "H", "H", "H", "H", "H", "H", "H", "H", "H", "H"],
 "positions": [[-3.016, 2.216, 2.902], [-2.103, 1.061, 2.575], [-2.539, -0.029, 2.274], [-0.616, 1.34, 2.656], [0.251, 0.244, 2.063], [0.183, 0.187, 0.542], [1.034, -0.938, -0.046], [1.043, -1.017, -1.92], [1.734, 0.582, -2.605], [-0.698, -1.263, -2.554], [2.12, -2.443, -2.471], [-2.987, 2.932, 2.08], [-4.032, 1.861, 3.035], [-2.675, 2.738, 3.796], [-0.42, 2.305, 2.18], [-0.394, 1.487, 3.719], [-0.062, -0.718, 2.473], [1.288, 0.402, 2.368], [-0.858, 0.057, 0.239], [0.511, 1.151, 0.138], [2.069, -0.834, 0.3], [0.682, -1.899, 0.345], [1.105, 1.432, -2.34], [2.737, 0.774, -2.223], [1.794, 0.545, -3.695], [-0.711, -1.332, -3.643], [-1.348, -0.435, -2.266], [-1.135, -2.181, -2.157], [3.142, -2.33, -2.106], [2.162, -2.506, -3.559], [1.737, -3.394, -2.097]]}

Bonds of each atom but hydrogen, with their lengths:
C1: C2 1.508, H12 1.090, H13 1.084, H14 1.090
C2: C1 1.508, O3 1.212, C4 1.515
O3: C2 1.212
C4: C2 1.515, C5 1.518, H15 1.094, H16 1.096
C5: C4 1.518, C6 1.524, H17 1.092, H18 1.092
C6: C5 1.524, C7 1.528, H19 1.092, H20 1.095
C7: C6 1.528, Si8 1.876, H21 1.096, H22 1.096
Si8: C7 1.876, C9 1.872, C10 1.869, C11 1.870
C9: Si8 1.872, H23 1.090, H24 1.090, H25 1.092
C10: Si8 1.869, H26 1.091, H27 1.091, H28 1.091
C11: Si8 1.870, H29 1.091, H30 1.091, H31 1.091

Double bond: C2=O3

SMILES: CC(=O)CCCC[Si](C)(C)C

{"atoms": ["C", "C", "C", "N", "C", "O", "C", "N", "N", "O", "O", "H", "H", "H", "H", "H", "H", "H", "H", "H", "H", "H"],
 "positions": [[-3.376, 1.077, 1.231], [-2.011, 0.417, 1.342], [-1.259, 0.475, 0.025], [0.038, -0.167, 0.132], [1.11, 0.274, -0.553], [1.149, 1.286, -1.225], [2.365, -0.611, -0.426], [3.492, 0.117, -0.804], [2.084, -1.87, -1.304], [1.256, -2.653, -0.857], [2.7, -2.001, -2.34], [-3.278, 2.124, 0.944], [-3.991, 0.581, 0.479], [-3.91, 1.038, 2.177], [-1.412, 0.908, 2.111], [-2.126, -0.626, 1.647], [-1.847, 0.003, -0.767], [-1.078, 1.506, -0.275], [0.079, -1.113, 0.477], [2.445, -1.052, 0.565], [3.275, 0.744, -1.568], [4.291, -0.458, -1.016]]}

Bonds of each atom but hydrogen, with their lengths:
C1: C2 1.520, H12 1.090, H13 1.091, H14 1.087
C2: C1 1.520, C3 1.518, H15 1.091, H16 1.093
C3: C2 1.518, N4 1.451, H17 1.094, H18 1.089
N4: C3 1.451, C5 1.346, H19 1.008
C5: N4 1.346, O6 1.215, C7 1.541
O6: C5 1.215
C7: C5 1.541, N8 1.394, N9 1.560, H20 1.088
N8: C7 1.394, H21 1.012, H22 1.007
N9: C7 1.560, O10 1.224, O11 1.212
O10: N9 1.224
O11: N9 1.212

Double bonds: C5=O6, N9=O10

SMILES: CCCNC(=O)[C@H](N)[N+](=O)[O-]